**Effects of one substituent (calculated, gas phase, 298.15 K, machine-learned potential, ±3 kJ/mol)**

Bond dissociation enthalpy

substituent	molecule	product	bond dissociation enthalpy (kJ/mol)
dimethylamino	COC(=O)c1ccnc(N(C)C)n1	COC(=O)c1c[c]nc(N(C)C)n1 + [H]	444
phenyl	COC(=O)c1ccnc(-c2ccccc2)n1	COC(=O)c1c[c]nc(-c2ccccc2)n1 + [H]	446
ethyl	CCc1nccc(C(=O)OC)n1	CCc1n[c]cc(C(=O)OC)n1 + [H]	447
cyclopropyl	COC(=O)c1ccnc(C2CC2)n1	COC(=O)c1c[c]nc(C2CC2)n1 + [H]	447
methoxymethyl	COCc1nccc(C(=O)OC)n1	COCc1n[c]cc(C(=O)OC)n1 + [H]	448
methoxy	COC(=O)c1ccnc(OC)n1	COC(=O)c1c[c]nc(OC)n1 + [H]	448
H	COC(=O)c1ccncn1	COC(=O)c1c[c]ncn1 + [H]	449
methoxycarbonyl	COC(=O)c1ccnc(C(=O)OC)n1	COC(=O)c1c[c]nc(C(=O)OC)n1 + [H]	449
mercapto	COC(=O)c1ccnc(S)n1	COC(=O)c1c[c]nc(S)n1 + [H]	450
carboxy	COC(=O)c1ccnc(C(=O)O)n1	COC(=O)c1c[c]nc(C(=O)O)n1 + [H]	452
bromo	COC(=O)c1ccnc(Br)n1	COC(=O)c1c[c]nc(Br)n1 + [H]	452
acetoxy	COC(=O)c1ccnc(OC(C)=O)n1	COC(=O)c1c[c]nc(OC(C)=O)n1 + [H]	453
trifluoromethyl	COC(=O)c1ccnc(C(F)(F)F)n1	COC(=O)c1c[c]nc(C(F)(F)F)n1 + [H]	454
fluoro	COC(=O)c1ccnc(F)n1	COC(=O)c1c[c]nc(F)n1 + [H]	454

substituent	molecule	product	bond dissociation enthalpy (kJ/mol)
formyl	O=Cc1cccc(NC(=O)Cc2ccccc2)c1	O=Cc1cccc(NC(=O)[CH]c2ccccc2)c1 + [H]	361
methyl	Cc1cccc(NC(=O)Cc2ccccc2)c1	Cc1cccc(NC(=O)[CH]c2ccccc2)c1 + [H]	361
hydroxy	O=C(Cc1ccccc1)Nc1cccc(O)c1	O=C([CH]c1ccccc1)Nc1cccc(O)c1 + [H]	361
ethynyl	C#Cc1cccc(NC(=O)Cc2ccccc2)c1	C#Cc1cccc(NC(=O)[CH]c2ccccc2)c1 + [H]	362
H	O=C(Cc1ccccc1)Nc1ccccc1	O=C([CH]c1ccccc1)Nc1ccccc1 + [H]	370
aminomethyl	NCc1cccc(NC(=O)Cc2ccccc2)c1	NCc1cccc(NC(=O)[CH]c2ccccc2)c1 + [H]	371
chloro	O=C(Cc1ccccc1)Nc1cccc(Cl)c1	O=C([CH]c1ccccc1)Nc1cccc(Cl)c1 + [H]	372
methylthio	CSc1cccc(NC(=O)Cc2ccccc2)c1	CSc1cccc(NC(=O)[CH]c2ccccc2)c1 + [H]	372
amino	Nc1cccc(NC(=O)Cc2ccccc2)c1	Nc1cccc(NC(=O)[CH]c2ccccc2)c1 + [H]	372
vinyl	C=Cc1cccc(NC(=O)Cc2ccccc2)c1	C=Cc1cccc(NC(=O)[CH]c2ccccc2)c1 + [H]	372
mercapto	O=C(Cc1ccccc1)Nc1cccc(S)c1	O=C([CH]c1ccccc1)Nc1cccc(S)c1 + [H]	372
fluoro	O=C(Cc1ccccc1)Nc1cccc(F)c1	O=C([CH]c1ccccc1)Nc1cccc(F)c1 + [H]	372
bromo	O=C(Cc1ccccc1)Nc1cccc(Br)c1	O=C([CH]c1ccccc1)Nc1cccc(Br)c1 + [H]	373
hydroxymethyl	O=C(Cc1ccccc1)Nc1cccc(CO)c1	O=C([CH]c1ccccc1)Nc1cccc(CO)c1 + [H]	373
cyano	N#Cc1cccc(NC(=O)Cc2ccccc2)c1	N#Cc1cccc(NC(=O)[CH]c2ccccc2)c1 + [H]	373
methoxy	COc1cccc(NC(=O)Cc2ccccc2)c1	COc1cccc(NC(=O)[CH]c2ccccc2)c1 + [H]	374
ethyl	CCc1cccc(NC(=O)Cc2ccccc2)c1	CCc1cccc(NC(=O)[CH]c2ccccc2)c1 + [H]	376

Proton affinity

substituent	molecule	product	proton affinity (kJ/mol)
nitro	CS(=O)(=O)COC(=O)c1cccc([N+](=O)[O-])c1	CS(=O)(=O)COC(=[OH+])c1cccc([N+](=O)[O-])c1	820
cyano	CS(=O)(=O)COC(=O)c1cccc(C#N)c1	CS(=O)(=O)COC(=[OH+])c1cccc(C#N)c1	821
trifluoromethyl	CS(=O)(=O)COC(=O)c1cccc(C(F)(F)F)c1	CS(=O)(=O)COC(=[OH+])c1cccc(C(F)(F)F)c1	831
methoxy	COc1cccc(C(=O)OCS(C)(=O)=O)c1	COc1cccc(C(=[OH+])OCS(C)(=O)=O)c1	833
methylsulfonyl	CS(=O)(=O)COC(=O)c1cccc(S(C)(=O)=O)c1	CS(=O)(=O)COC(=[OH+])c1cccc(S(C)(=O)=O)c1	833
fluoro	CS(=O)(=O)COC(=O)c1cccc(F)c1	CS(=O)(=O)COC(=[OH+])c1cccc(F)c1	838
formyl	CS(=O)(=O)COC(=O)c1cccc(C=O)c1	CS(=O)(=O)COC(=[OH+])c1cccc(C=O)c1	838
chloro	CS(=O)(=O)COC(=O)c1cccc(Cl)c1	CS(=O)(=O)COC(=[OH+])c1cccc(Cl)c1	839
bromo	CS(=O)(=O)COC(=O)c1cccc(Br)c1	CS(=O)(=O)COC(=[OH+])c1cccc(Br)c1	839
carboxy	CS(=O)(=O)COC(=O)c1cccc(C(=O)O)c1	CS(=O)(=O)COC(=[OH+])c1cccc(C(=O)O)c1	843
aminomethyl	CS(=O)(=O)COC(=O)c1cccc(CN)c1	CS(=O)(=O)COC(=[OH+])c1cccc(CN)c1	845
acetyl	CC(=O)c1cccc(C(=O)OCS(C)(=O)=O)c1	CC(=O)c1cccc(C(=[OH+])OCS(C)(=O)=O)c1	845
ethynyl	C#Cc1cccc(C(=O)OCS(C)(=O)=O)c1	C#Cc1cccc(C(=[OH+])OCS(C)(=O)=O)c1	846
carbamoyl	CS(=O)(=O)COC(=O)c1cccc(C(N)=O)c1	CS(=O)(=O)COC(=[OH+])c1cccc(C(N)=O)c1	846
methoxycarbonyl	COC(=O)c1cccc(C(=O)OCS(C)(=O)=O)c1	COC(=O)c1cccc(C(=[OH+])OCS(C)(=O)=O)c1	847
mercapto	CS(=O)(=O)COC(=O)c1cccc(S)c1	CS(=O)(=O)COC(=[OH+])c1cccc(S)c1	847
H	CS(=O)(=O)COC(=O)c1ccccc1	CS(=O)(=O)COC(=[OH+])c1ccccc1	850
hydroxy	CS(=O)(=O)COC(=O)c1cccc(O)c1	CS(=O)(=O)COC(=[OH+])c1cccc(O)c1	851
acetoxy	CC(=O)Oc1cccc(C(=O)OCS(C)(=O)=O)c1	CC(=O)Oc1cccc(C(=[OH+])OCS(C)(=O)=O)c1	853
methylthio	CSc1cccc(C(=O)OCS(C)(=O)=O)c1	CSc1cccc(C(=[OH+])OCS(C)(=O)=O)c1	853
vinyl	C=Cc1cccc(C(=O)OCS(C)(=O)=O)c1	C=Cc1cccc(C(=[OH+])OCS(C)(=O)=O)c1	853
cyclopropyl	CS(=O)(=O)COC(=O)c1cccc(C2CC2)c1	CS(=O)(=O)COC(=[OH+])c1cccc(C2CC2)c1	855
methyl	Cc1cccc(C(=O)OCS(C)(=O)=O)c1	Cc1cccc(C(=[OH+])OCS(C)(=O)=O)c1	856
isopropyl	CC(C)c1cccc(C(=O)OCS(C)(=O)=O)c1	CC(C)c1cccc(C(=[OH+])OCS(C)(=O)=O)c1	857
ethyl	CCc1cccc(C(=O)OCS(C)(=O)=O)c1	CCc1cccc(C(=[OH+])OCS(C)(=O)=O)c1	857
tert-butyl	CC(C)(C)c1cccc(C(=O)OCS(C)(=O)=O)c1	CC(C)(C)c1cccc(C(=[OH+])OCS(C)(=O)=O)c1	860
amino	CS(=O)(=O)COC(=O)c1cccc(N)c1	CS(=O)(=O)COC(=[OH+])c1cccc(N)c1	860
acetamido	CC(=O)Nc1cccc(C(=O)OCS(C)(=O)=O)c1	CC(=O)Nc1cccc(C(=[OH+])OCS(C)(=O)=O)c1	861
hydroxymethyl	CS(=O)(=O)COC(=O)c1cccc(CO)c1	CS(=O)(=O)COC(=[OH+])c1cccc(CO)c1	862
dimethylamino	CN(C)c1cccc(C(=O)OCS(C)(=O)=O)c1	CN(C)c1cccc(C(=[OH+])OCS(C)(=O)=O)c1	872